Calculated conformers of CCOc1cccc(OCC)n1 (isolated molecules, atoms numbered as in the SMILES, hydrogens last, machine-learned potential, ±0.1 kcal/mol):

conformer: shape | relative energy (kcal/mol)
1: C1-C2-O3-C4 180°; C2-O3-C4-C5 -180°; C7-C8-O9-C10 -180°; C8-O9-C10-C11 -180° | 0.00
2: C1-C2-O3-C4 -81°; C2-O3-C4-C5 178°; C7-C8-O9-C10 -179°; C8-O9-C10-C11 -179° | 0.39
3: C1-C2-O3-C4 82°; C2-O3-C4-C5 -178°; C7-C8-O9-C10 178°; C8-O9-C10-C11 -82° | 0.84